## Reaction enthalpies from bond strengths, calculated (isolated molecules, 298.15 K, bond dissociation enthalpies in kJ/mol, from a machine-learned potential, ±2 kJ/mol)

CC(C)CNC(=O)CC=[N+]=[N-] + N → CC(C)CNN + [N-]=[N+]=CCC=O; broken N-C in CC(C)CNC(=O)CC=[N+]=[N-] 404.0, N-H in N 448.6; formed N-N in CC(C)CNN 267.0, C-H in [N-]=[N+]=CCC=O 371.9; ΔH 852.6 - 638.9 = 213.7 kJ/mol